## Conformers (calculated, gas phase, atoms numbered as in the SMILES, hydrogens last, ±0.4 kJ/mol)

### O=S(=O)(c1ccoc1C(F)(F)F)[C@@H]1C[C@@H]2NCC[C@]2(/C=N/O)C1

conformer: shape, ΔE (kJ/mol)
- 1: O1-S2-C4-C5 4°; O7-C8-C9-F10 -70°; O1-S2-C13-C14 63°; C18-C19-C20-N21 -137°; C20-N21-O22-H36 -179°; hydrogen bond N16-H···O1 2.23 Å, 0.0
- 2: O1-S2-C4-C5 131°; O7-C8-C9-F10 177°; O1-S2-C13-C14 -68°; C18-C19-C20-N21 -132°; C20-N21-O22-H36 179°, 1.5
- 3: O1-S2-C4-C5 34°; O7-C8-C9-F10 -110°; O1-S2-C13-C14 -176°; C18-C19-C20-N21 -131°; C20-N21-O22-H36 -178°, 4.7
- 4: O1-S2-C4-C5 -9°; O7-C8-C9-F10 -151°; O1-S2-C13-C14 52°; C18-C19-C20-N21 128°; C20-N21-O22-H36 179°, 5.6
- 5: O1-S2-C4-C5 -141°; O7-C8-C9-F10 -147°; O1-S2-C13-C14 -175°; C18-C19-C20-N21 -136°; C20-N21-O22-H36 -178°; hydrogen bond N16-H···O3 2.08 Å, 7.2

### O=S(=O)(c1ccoc1C(F)(F)F)[C@@H]1C[C@H]2NCC[C@@]2(/C=N/O)C1

- 1: O1-S2-C4-C5 -13°; O7-C8-C9-F10 95°; O1-S2-C13-C14 48°; C18-C19-C20-N21 131°; C20-N21-O22-H36 180°, 0.0
- 2: O1-S2-C4-C5 -5°; O7-C8-C9-F10 -162°; O1-S2-C13-C14 63°; C18-C19-C20-N21 130°; C20-N21-O22-H36 -179°, 0.6
- 3: O1-S2-C4-C5 161°; O7-C8-C9-F10 132°; O1-S2-C13-C14 47°; C18-C19-C20-N21 4°; C20-N21-O22-H36 -179°, 0.9
- 4: O1-S2-C4-C5 -33°; O7-C8-C9-F10 109°; O1-S2-C13-C14 -68°; C18-C19-C20-N21 129°; C20-N21-O22-H36 -180°, 2.7

### CC=C=Cc1cccs1

- 1: C3-C4-C5-C6 179°, 0.0
- 2: C3-C4-C5-C6 3°, 4.0

### COC(=O)[C@@H]1CO[C@@H](O)C1

- 1: C1-O2-C3-O4 -1°; O2-C3-C5-C6 -74°; O7-C8-O9-H18 -59°, 0.0
- 2: C1-O2-C3-O4 -1°; O2-C3-C5-C6 -66°; O7-C8-O9-H18 -60°, 0.0
- 3: C1-O2-C3-O4 1°; O2-C3-C5-C6 -163°; O7-C8-O9-H18 -56°, 0.5

### COC(=O)[C@@H]1CO[C@H](O)C1

- 1: C1-O2-C3-O4 -1°; O2-C3-C5-C6 -88°; O7-C8-O9-H18 -71°; hydrogen bond O9-H···O4 1.97 Å, 0.0
- 2: C1-O2-C3-O4 3°; O2-C3-C5-C6 165°; O7-C8-O9-H18 48°, 4.0
- 3: C1-O2-C3-O4 0°; O2-C3-C5-C6 -64°; O7-C8-O9-H18 59°, 6.2
- 4: C1-O2-C3-O4 0°; O2-C3-C5-C6 173°; O7-C8-O9-H18 58°, 7.4
- 5: C1-O2-C3-O4 1°; O2-C3-C5-C6 83°; O7-C8-O9-H18 -64°, 11.1

### C#C[C@@]12C[C@@H](B(O)O)[C@@H](C(F)F)[C@H]1NC[C@@H]2C=O

- 1: C4-C5-B6-O7 -130°; C5-B6-O7-H23 180°; C5-B6-O8-H24 1°; C5-C9-C10-F11 180°; C15-C16-C17-O18 129°, 0.0
- 2: C4-C5-B6-O7 -135°; C5-B6-O7-H23 -177°; C5-B6-O8-H24 179°; C5-C9-C10-F11 173°; C15-C16-C17-O18 127°, 14.0
- 3: C4-C5-B6-O7 41°; C5-B6-O7-H23 179°; C5-B6-O8-H24 -178°; C5-C9-C10-F11 -170°; C15-C16-C17-O18 -16°, 15.4
- 4: C4-C5-B6-O7 -135°; C5-B6-O7-H23 3°; C5-B6-O8-H24 4°; C5-C9-C10-F11 -162°; C15-C16-C17-O18 -20°, 19.8
- 5: C4-C5-B6-O7 161°; C5-B6-O7-H23 176°; C5-B6-O8-H24 -175°; C5-C9-C10-F11 -170°; C15-C16-C17-O18 124°, 28.3